Distorted molecules: calculated positions (Å) and forces (eV/Å, ±0.009); atoms in the order of the SMILES, hydrogens last

**N#C[C@H]1C=C(N)C1**

Energy above the relaxed shape: 1.03 eV

atom x y z Fx Fy Fz
N1 -1.50 2.18 -2.08 -0.05 -0.01 0.00
C2 -0.82 1.32 -1.71 0.22 0.37 -0.25
C3 0.03 0.23 -1.23 0.10 1.95 -0.30
C4 0.97 0.57 -0.09 1.04 0.52 -0.07
C5 0.38 -0.28 0.76 1.01 1.59 1.50
N6 0.61 -0.74 2.04 -0.13 -0.03 -0.17
C7 -0.68 -0.54 -0.16 -0.01 -7.79 -2.25
H8 0.48 -0.27 -2.08 -0.20 -0.33 0.21
H9 1.81 1.25 -0.03 0.20 -0.12 -0.07
H10 -0.21 -1.06 2.53 -0.01 -0.02 0.01
H11 1.21 -0.17 2.60 0.02 -0.02 -0.04
H12 -0.61 -1.80 -0.51 -0.31 2.97 0.88
H13 -1.69 -0.48 0.02 -1.88 0.92 0.55

**O=C(O)[C@H](Br)CC1CCC1**

Energy above the relaxed shape: 4.74 eV

atom x y z Fx Fy Fz
O1 -0.43 3.26 -0.95 -15.35 7.61 -8.61
C2 0.46 2.94 -0.48 13.14 -4.77 8.68
O3 1.39 3.64 0.23 -0.76 3.48 -0.87
C4 0.72 1.56 -0.35 2.86 -5.75 0.16
Br5 2.13 1.17 -1.74 -0.19 0.13 0.08
C6 -0.34 0.50 -0.51 -1.58 2.40 -3.80
C7 -0.05 -0.92 -0.23 0.00 0.20 -6.42
C8 -1.29 -1.93 -0.12 -5.18 4.21 -10.85
C9 -0.56 -2.60 0.76 3.56 -5.62 8.77
C10 0.21 -1.30 1.09 6.38 -4.83 3.84
H11 1.13 4.63 0.07 0.86 -2.49 0.59
H12 1.25 1.20 0.49 0.94 0.76 1.20
H13 -0.79 0.78 -1.52 0.54 -1.26 0.93
H14 -1.16 0.74 0.09 -1.30 0.81 1.60
H15 0.68 -1.37 -1.09 -1.32 0.97 2.35
H16 -1.62 -2.52 -1.15 0.88 1.30 2.19
H17 -2.21 -1.33 0.04 0.52 -0.56 1.10
H18 -1.10 -3.07 1.63 0.46 0.25 -0.67
H19 0.11 -3.40 0.38 -0.37 0.74 -0.11
H20 -0.10 -0.83 1.96 -1.30 1.45 0.91
H21 1.40 -1.58 1.42 -2.78 0.98 -1.06

**CC(=O)c1ccc(Cl)cc1**

Energy above the relaxed shape: 5.45 eV

atom x y z Fx Fy Fz
C1 0.41 2.18 -1.35 4.29 6.77 5.13
C2 0.00 0.91 -1.64 -0.21 -1.21 11.45
O3 -0.49 0.59 -2.58 -4.43 -3.72 -12.07
C4 -0.31 -0.01 -0.39 4.15 4.94 -2.31
C5 -0.55 -1.26 -0.68 0.21 -1.77 7.73
C6 -0.57 -2.14 0.35 -1.29 -3.73 5.25
C7 -0.22 -1.84 1.86 0.77 6.09 -8.82
Cl8 -0.13 -2.91 2.99 -0.15 -3.42 3.49
C9 0.31 -0.52 1.92 -1.86 -1.22 -3.65
C10 0.31 0.37 0.74 -1.60 -4.70 4.34
H11 0.39 2.85 -2.14 -0.60 1.20 -2.07
H12 -0.25 2.83 -0.39 2.14 -2.44 -2.83
H13 1.61 2.24 -1.12 -2.90 -0.27 0.16
H14 -0.80 -1.57 -1.52 -2.34 -2.62 -8.02
H15 -1.07 -3.18 0.37 1.15 1.48 -1.00
H16 0.53 -0.16 2.84 1.31 1.29 2.85
H17 0.75 1.26 0.89 1.37 3.33 0.37

**C=CC[C@H](O)[C@@H](O)CC(F)(F)F**

Energy above the relaxed shape: 10.48 eV

atom x y z Fx Fy Fz
C1 1.12 2.47 1.78 0.17 -11.34 -1.66
C2 0.18 1.31 1.89 -0.51 11.78 3.17
C3 0.44 0.00 2.07 2.87 -2.09 -7.62
C4 -0.39 -0.68 0.97 -0.66 -1.59 1.09
O5 0.01 -2.04 1.13 -15.83 3.70 8.49
C6 -0.20 -0.36 -0.46 3.85 4.42 -0.08
O7 1.35 -0.58 -0.78 -3.19 -0.86 9.95
C8 -1.11 -1.15 -1.29 -0.82 13.13 -1.06
C9 -0.90 -0.28 -2.92 -10.75 -2.93 6.51
F10 -1.66 0.87 -2.79 2.89 0.33 -0.59
F11 0.28 -0.26 -3.25 2.66 0.85 -3.00
F12 -1.97 -1.01 -3.62 3.47 0.29 -0.76
H13 0.85 3.38 1.81 -2.46 6.68 0.35
H14 2.11 2.28 1.26 -1.14 0.03 1.10
H15 -1.02 1.71 2.43 3.56 -1.23 -1.91
H16 1.49 -0.36 1.79 -0.84 1.13 0.05
H17 0.36 -0.39 2.94 -1.62 -2.42 5.61
H18 -1.55 -0.44 1.04 2.09 -1.24 0.76
H19 0.66 -2.28 0.75 13.82 -4.02 -8.47
H20 -0.40 0.82 -0.71 0.51 -2.77 1.04
H21 1.32 -0.49 -1.61 0.45 0.92 -9.62
H22 -0.70 -1.87 -1.59 4.62 -12.16 -3.57
H23 -2.03 -0.89 -0.95 -3.14 -0.60 0.21

**N#CCC[C@H](O)[C@H](O)OC(F)(F)F**

Energy above the relaxed shape: 6.98 eV

atom x y z Fx Fy Fz
N1 -0.37 4.69 -1.59 -1.64 -2.41 0.70
C2 -0.91 3.70 -1.22 3.01 5.02 -2.22
C3 -1.29 2.53 -0.60 3.39 -4.76 -7.11
C4 -0.22 1.37 -0.85 3.17 1.68 10.45
C5 -0.46 0.04 -0.04 -9.29 2.82 -0.99
O6 -0.92 0.44 1.25 -0.07 -3.03 3.46
C7 0.46 -1.01 -0.09 8.65 0.64 1.03
O8 0.80 -1.33 -1.38 3.24 -3.21 -1.84
O9 0.09 -2.02 0.78 -4.65 -1.56 -2.28
C10 0.89 -2.97 1.16 3.19 6.51 4.80
F11 1.45 -2.21 2.30 0.64 -1.34 0.59
F12 0.46 -4.01 1.72 -1.59 -2.20 -0.72
F13 1.93 -3.08 0.44 1.51 -2.08 -2.30
H14 -1.87 1.95 -1.21 -3.77 -0.20 -0.98
H15 -1.53 2.73 0.28 -2.37 0.65 7.80
H16 0.78 1.84 -0.16 -2.15 -1.40 -2.02
H17 0.16 1.26 -1.73 1.41 -0.56 -5.32
H18 -1.59 -0.39 -0.37 2.87 0.43 -0.59
H19 -1.26 -0.44 1.91 1.80 3.72 -3.34
H20 1.53 -0.48 0.34 -2.59 -1.48 -0.26
H21 1.82 -1.90 -1.50 -4.78 2.77 1.11

**COC(=O)[C@H]1NC(=O)[C@@H]1O**

Energy above the relaxed shape: 0.29 eV

atom x y z Fx Fy Fz
C1 2.36 -1.69 0.94 -2.16 -1.99 -0.44
O2 0.93 -1.36 0.66 1.77 -0.40 -0.14
C3 0.68 -0.06 0.76 -0.10 -0.10 0.18
O4 1.44 0.79 1.16 0.11 -0.04 -0.11
C5 -0.73 0.18 0.35 -1.41 0.31 0.00
N6 -1.15 1.58 0.45 0.12 -0.04 0.67
C7 -1.47 1.75 -0.84 -0.93 1.49 -2.71
O8 -1.90 2.68 -1.54 0.90 -1.93 1.88
C9 -1.05 0.30 -1.18 1.43 0.68 -0.03
O10 -2.03 -0.56 -1.62 -0.19 -0.63 0.12
H11 2.38 -2.81 0.77 0.16 1.53 0.22
H12 3.02 -1.16 0.29 0.27 0.36 -0.37
H13 2.50 -1.45 1.97 0.50 0.15 0.73
H14 -1.43 -0.52 0.86 0.56 0.35 -0.35
H15 -1.04 2.23 1.20 0.03 0.25 0.26
H16 -0.10 0.30 -1.79 -0.90 -0.17 0.47
H17 -2.39 -0.21 -2.42 -0.17 0.18 -0.36